# Reaction enthalpies from bond strengths, calculated (gas phase, 298.15 K, bond dissociation enthalpies in kcal/mol, from a machine-learned potential, ±0.4 kcal/mol)

COCOCS + O → COCO + OCS
Broken: C-O in COCOCS 88.8, O-H in O 118.6
Formed: C-O in COCO 97.7, O-H in OCS 105.6
ΔH = 207.4 - 203.3 = 4.1 kcal/mol